Enthalpies of isomers (computed, isolated molecules, 298.15 K):

C11H10ClNO (±0.03 eV):

| isomer | relative enthalpy (eV) |
| --- | --- |
| C#CCOC(=N)Cc1ccc(Cl)cc1 | 1.770 |
| CC(=O)NCC#Cc1ccc(Cl)cc1 | 0.694 |
| C=C/C=N/C(=O)Cc1ccc(Cl)cc1 | 0.367 |
| NCc1ccc(-c2ccc(Cl)cc2)o1 | 0.000 |

C12H15N7O3S (±0.014 eV):

| isomer | relative enthalpy (eV) |
| --- | --- |
| N#C[C@@H]1[C@@H](NC(=O)C2COC2)[C@H](C(N)=O)[C@@H]1SCc1nn[nH]n1 | 0.300 |
| N#C[C@@H]1[C@@H](NC(=O)C2COC2)[C@@H](C(N)=O)[C@@H]1SCc1nn[nH]n1 | 0.272 |
| N#C[C@@H]1[C@H](NC(=O)C2COC2)[C@@H](C(N)=O)[C@@H]1SCc1nn[nH]n1 | 0.093 |
| N#C[C@@H]1[C@@H](NC(=O)C2COC2)[C@H](C(N)=O)[C@H]1SCc1nn[nH]n1 | 0.000 |

C11H16N8O2 (±0.013 eV):

| isomer | relative enthalpy (eV) |
| --- | --- |
| C[C@@H](C/C=N/O)n1c(CCO)cnc1/N=N\c1nnc[nH]1 | 0.321 |
| C[C@@H](C/C=N\O)n1c(CCO)cnc1/N=N\c1nnc[nH]1 | 0.246 |
| C[C@@H](C/C=N/O)n1c(CCO)cnc1/N=N/c1nnc[nH]1 | 0.025 |
| C[C@@H](C/C=N\O)n1c(CCO)cnc1/N=N/c1nnc[nH]1 | 0.000 |

C14H13FN4O2S (±0.014 eV):

| isomer | relative enthalpy (eV) |
| --- | --- |
| Fc1csc(Oc2nnon2)c1C#C/C=N\C1CCCCC1 | 0.022 |
| Fc1csc(Oc2nnon2)c1C#C/C=N/C1CCCCC1 | 0.000 |

C4H8OS (±0.013 eV):

| isomer | relative enthalpy (eV) |
| --- | --- |
| CSC[C@@H]1CO1 | 1.386 |
| SCC[C@@H]1CO1 | 1.320 |
| C=CCOCS | 1.268 |
| C=CCSCO | 0.884 |
| CSCCC=O | 0.445 |
| CCSCC=O | 0.392 |
| CS[C@@H](C)C=O | 0.321 |
| O=CCCCS | 0.320 |
| CCOC(C)=S | 0.304 |
| CC[C@@H](S)C=O | 0.286 |
| C[C@@H](S)CC=O | 0.254 |
| CC(=O)CCS | 0.000 |

C10H15N (±0.02 eV):

| isomer | relative enthalpy (eV) |
| --- | --- |
| C#CC/C=C/N(C)CCC=C | 0.743 |
| C#CC/C=C/N(C)CC(=C)C | 0.576 |
| C#C[C@@H](C=C)N/C=C\C(C)C | 0.522 |
| C#CC[C@@H](C=C)N/C=C\CC | 0.447 |
| C=CCCN(C)/C=C/C#CC | 0.400 |
| C=C[C@@H](C#CC)N/C=C/CC | 0.379 |
| C#CCCN(C)/C=C/C(=C)C | 0.373 |
| C=C[C@@H](CC)N/C=C\C#CC | 0.000 |